Effects of one substituent (calculated, gas phase, 298.15 K, machine-learned potential, ±0.5 kcal/mol)

Bond dissociation enthalpy

substituent: molecule | product | bond dissociation enthalpy (kcal/mol)
ethyl: CCc1cocc1Br | CCc1[c]occ1Br + [H] | 119.7
methoxy: COc1cocc1Br | COc1[c]occ1Br + [H] | 120.7
ethynyl: C#Cc1cocc1Br | C#Cc1[c]occ1Br + [H] | 120.7
trifluoromethyl: FC(F)(F)c1cocc1Br | FC(F)(F)c1[c]occ1Br + [H] | 121.4
fluoro: Fc1cocc1Br | Fc1[c]occ1Br + [H] | 121.9

mercapto: CC(CO)CS | C[CH]CS + [CH2]O | 84.5
H: CC(C)CO | C[CH]C + [CH2]O | 85.0
carboxy: CC(CO)CC(=O)O | C[CH]CC(=O)O + [CH2]O | 86.6
methoxy: COCC(C)CO | C[CH]COC + [CH2]O | 88.0
acetoxy: CC(=O)OCC(C)CO | C[CH]COC(C)=O + [CH2]O | 88.9

Proton affinity

substituent: molecule | product | proton affinity (kcal/mol)
methoxycarbonyl: COC(=O)CN(C)C(=O)CC(C)=O | COC(=O)CN(C)C(=[OH+])CC(C)=O | 223.8
carbamoyl: CC(=O)CC(=O)N(C)CC(N)=O | CC(=O)CC(=[OH+])N(C)CC(N)=O | 224.2
vinyl: C=CCN(C)C(=O)CC(C)=O | C=CCN(C)C(=[OH+])CC(C)=O | 225.1
silyl: CC(=O)CC(=O)N(C)C[SiH3] | CC(=O)CC(=[OH+])N(C)C[SiH3] | 225.1
hydroxymethyl: CC(=O)CC(=O)N(C)CCO | CC(=O)CC(=[OH+])N(C)CCO | 227.7